# Isomers, calculated (isolated molecules, 298.15 K)

## C8H9F3O2 (±0.2 kcal/mol)

| isomer | enthalpy above the lowest of these (kcal/mol) |
| --- | --- |
| C=C[C@H](O/C=C/[C@@H]1CO1)C(F)(F)F | 0.4 |
| C=C[C@H](O/C=C\[C@H]1CO1)C(F)(F)F | 0.1 |
| C=C[C@H](O/C=C/[C@H]1CO1)C(F)(F)F | 0.0 |
| C=C[C@H](O/C=C\[C@@H]1CO1)C(F)(F)F | 0.0 |

## C4H9NO3 (±0.4 kcal/mol)

| isomer | enthalpy above the lowest of these (kcal/mol) |
| --- | --- |
| O=NOCCCCO | 80.1 |
| COCC[C@H](O)N=O | 79.1 |
| COOC(=O)CCN | 74.5 |
| CC[C@H](O)C[N+](=O)[O-] | 73.9 |
| CCN(OC)C(=O)O | 42.2 |
| CO[C@](N)(O)CC=O | 24.1 |
| N[C@H](O)C(=O)CCO | 18.6 |
| COC(=O)[C@H](N)CO | 14.9 |
| CC(=O)OCNCO | 11.9 |
| CC(=O)NCOCO | 9.8 |
| CC(=O)O[C@H](N)CO | 6.0 |
| CC(=O)NCC(O)O | 0.0 |

## C20H25NO (±0.3 kcal/mol)

| isomer | enthalpy above the lowest of these (kcal/mol) |
| --- | --- |
| CO[C@]1(Cc2ccccc2)CCC[C@@H](C)c2ccncc2C1 | 0.4 |
| CO[C@]1(Cc2ccccc2)CCC[C@H](C)c2ccncc2C1 | 0.0 |

## C5H9ClO3S (±0.5 kcal/mol)

| isomer | enthalpy above the lowest of these (kcal/mol) |
| --- | --- |
| CS(=O)(=O)[C@H](O)/C=C/CCl | 7.9 |
| CS(=O)(=O)[C@H]1C[C@H](Cl)CO1 | 0.0 |

## C9H13ClOSi (±0.5 kcal/mol)

| isomer | enthalpy above the lowest of these (kcal/mol) |
| --- | --- |
| COC[SiH2]Cc1ccc(Cl)cc1 | 35.3 |
| OCCC[SiH2]c1ccc(Cl)cc1 | 25.3 |
| CCCO[SiH2]c1ccc(Cl)cc1 | 0.5 |
| Cc1ccc(CO[SiH2]CCl)cc1 | 0.0 |

## C13H19Br (±0.6 kcal/mol)

| isomer | enthalpy above the lowest of these (kcal/mol) |
| --- | --- |
| C#C[C@]1(Br)C[C@H]2CCC[C@@]2(C)C[C@@H]1C | 35.9 |
| CC(C)c1cc(Br)cc(C(C)(C)C)c1 | 0.0 |

## C10H11F3O4 (±0.3 kcal/mol)

| isomer | enthalpy above the lowest of these (kcal/mol) |
| --- | --- |
| O[C@@H](COC(F)(F)F)[C@H](O)Oc1ccccc1 | 0.0 |
| O[C@H](COC(F)(F)F)[C@H](O)Oc1ccccc1 | 0.0 |

## C6H13N3O (±0.5 kcal/mol)

| isomer | enthalpy above the lowest of these (kcal/mol) |
| --- | --- |
| C=C[C@H]1N[C@H](NO)C[C@@H]1N | 65.1 |
| CN(C)[C@]1(N)CO[C@H]2N[C@H]21 | 57.2 |
| C=C[C@H]1CN[C@](O)(NN)C1 | 46.0 |
| CC(=O)[C@H]1NCC[C@@H]1NN | 42.4 |
| NC[C@H]1NCNC[C@@H]1C=O | 29.6 |
| CN[C@H]1CN[C@H](C(N)=O)C1 | 9.0 |
| CC(=O)N[C@H]1CCNCN1 | 7.8 |
| NC[C@]1(C(N)=O)CCCN1 | 0.0 |